# Electron affinities of radicals, computed (gas phase, 298.15 K, ±0.5 kcal/mol)

radical: anion, electron affinity (kcal/mol)
- O=C([N]Cc1ccccc1)OCBr: O=C([N-]Cc1ccccc1)OCBr, 76.9
- [C]#Cc1nc(C)cs1: [C-]#Cc1nc(C)cs1, 80.4